# Enthalpies of isomers (computed, gas phase, 298.15 K)

## C9H9NO2 (±0.5 kcal/mol)

isomer: enthalpy above the lowest of these (kcal/mol)
- CC#C[C@H]1C(=O)OC[C@H]1CC#N: 31.4
- O=C[C@H]1C[N@]1Oc1ccccc1: 67.1
- Nc1ccc([C@H]2COC2=O)cc1: 0.0

## C9H13N3Si (±0.6 kcal/mol)

- C[Si](C)(C)c1ccnc2[nH]cnc12: 10.4
- C[Si](C)(C)n1cnc2ccncc21: 0.0
- C[Si](C)(C)CC#Cc1cncnn1: 85.9
- C[Si](C)(C)c1cncc2n[nH]cc12: 35.8
- C[Si](C)(C)c1cc2c[nH]cc2nn1: 54.8
- C[Si](C)(C)n1ncc2cnccc21: 15.0
- N#C[C@](N)([SiH3])Cc1ccc(N)cc1: 55.1

## C16H28O2 (±0.3 kcal/mol)

- CC[C@H]1CC[C@@]23CCCO[C@]2(CCO)CCC[C@H]13: 6.3
- CC[C@H]1CC[C@]23CCCO[C@@]2(CCO)CCC[C@H]13: 0.0
- CC[C@H]1CC[C@]23CCCO[C@]2(CCO)CCC[C@H]13: 4.6
- CC[C@H]1CC[C@@]23CCCO[C@]2(CCO)CCC[C@@H]13: 1.4

## C4H9BrO2Si (±0.4 kcal/mol)

- O=C(O)CC[C@H]([SiH3])Br: 12.4
- CC(=O)C[SiH2]OCBr: 0.0

## C7H13NO3 (±0.2 kcal/mol)

- NC(=O)[C@H]1CCC[C@@H](OO)C1: 0.7
- NC(=O)[C@H]1CCC[C@H](OO)C1: 0.0

## C12H15N3OS2 (±0.8 kcal/mol)

- CC(=O)N[C@H]1[C@@H](S)C[C@H]1/N=C/c1ccc(S)cn1: 0.0
- C=C(C)[C@]1(Sc2nnco2)SCCCC[C@@H]1C#N: 31.5

## C7H9BrO2 (±0.2 kcal/mol)

- C=CC[C@H]1COC(=O)[C@H]1Br: 0.2
- C=CC[C@H]1COC(=O)[C@@H]1Br: 0.0

## C14H21N (±0.2 kcal/mol)

- CC(C)(C)C/C=C/c1cccc(CN)c1: 0.0
- CC(C)(C)C/C=C\c1cccc(CN)c1: 2.1